## Calculated conformers (gas phase, atoms numbered as in the SMILES, hydrogens last, ±0.4 kJ/mol)

### C/C=C/[C@H](C=O)P(C)C

conformer,shape,relative energy (kJ/mol)
1,C2-C3-C4-C5 -141°; C3-C4-C5-O6 -22°; C3-C4-P7-C8 -59°,0.00
2,C2-C3-C4-C5 -128°; C3-C4-C5-O6 142°; C3-C4-P7-C8 -69°,1.59
3,C2-C3-C4-C5 -124°; C3-C4-C5-O6 148°; C3-C4-P7-C8 -178°,4.67
4,C2-C3-C4-C5 -16°; C3-C4-C5-O6 143°; C3-C4-P7-C8 -177°,5.91
5,C2-C3-C4-C5 32°; C3-C4-C5-O6 -118°; C3-C4-P7-C8 -48°,9.86

### C/C=C\[C@H](C=O)P(C)C

conformer,shape,relative energy (kJ/mol)
1,C2-C3-C4-C5 -143°; C3-C4-C5-O6 -22°; C3-C4-P7-C8 -57°,0.00
2,C2-C3-C4-C5 -155°; C3-C4-C5-O6 150°; C3-C4-P7-C8 174°,3.96
3,C2-C3-C4-C5 -138°; C3-C4-C5-O6 -21°; C3-C4-P7-C8 -176°,7.62
4,C2-C3-C4-C5 -125°; C3-C4-C5-O6 -123°; C3-C4-P7-C8 -172°,9.15

### C/C=C/[C@H](C=O)[Si](C)(C)C

conformer,shape,relative energy (kJ/mol)
1,C2-C3-C4-C5 -146°; C3-C4-C5-O6 -26°; C3-C4-Si7-C8 53°,0.00
2,C2-C3-C4-C5 47°; C3-C4-C5-O6 158°; C3-C4-Si7-C8 -169°,5.78
3,C2-C3-C4-C5 4°; C3-C4-C5-O6 145°; C3-C4-Si7-C8 71°,9.84

### C/C=C\[C@H](C=O)[Si](C)(C)C

conformer,shape,relative energy (kJ/mol)
1,C2-C3-C4-C5 -147°; C3-C4-C5-O6 -26°; C3-C4-Si7-C8 -69°,0.00
2,C2-C3-C4-C5 -144°; C3-C4-C5-O6 153°; C3-C4-Si7-C8 62°,1.82
3,C2-C3-C4-C5 44°; C3-C4-C5-O6 -154°; C3-C4-Si7-C8 -162°,11.77